Deprotonation enthalpies, calculated (isolated molecules, 298.15 K, machine-learned potential, ±2 kJ/mol)

CP(C)CC(=NO)c1ccccc1

{"ion_formed": "CP(C)CC(=N[O-])c1ccccc1", "atom": "O", "deprotonation_enthalpy_kj_per_mol": 1459.4}

C=CCOCS(C)(=O)=O

{"ion_formed": "C=CCOCS([CH2-])(=O)=O", "atom": "C", "deprotonation_enthalpy_kj_per_mol": 1525.4}
{"ion_formed": "C=CCO[CH-]S(C)(=O)=O", "atom": "C", "deprotonation_enthalpy_kj_per_mol": 1536.8}

COC(=O)CC=Cc1cccc(C)c1

{"ion_formed": "COC(=O)[CH-]C=Cc1cccc(C)c1", "atom": "C", "deprotonation_enthalpy_kj_per_mol": 1450.1}